Geometry, calculated (gas phase, Å, at the energy minimum)

C=C/C=C(/C(=O)C(=O)OC)[C@H]1CO1, C9H10O4:

23
C9H10O4
C -3.3598 -0.8430 -0.1090
C -2.3685 -0.3992 0.6772
C -1.0426 -0.1746 0.1372
C 0.0556 0.2559 0.7960
C 1.3529 0.3307 0.1034
O 2.3764 0.6666 0.6648
C 1.4230 0.0037 -1.3878
O 0.8628 0.6458 -2.2388
O 2.2190 -1.0380 -1.6101
C 2.4037 -1.3582 -2.9976
C 0.1401 0.6450 2.2279
C -0.1255 2.0222 2.6468
O -1.0631 0.9755 2.9158
H -3.1963 -1.0343 -1.1616
H -4.3501 -1.0207 0.2825
H -2.5395 -0.2009 1.7234
H -0.9372 -0.3826 -0.9221
H 3.0480 -2.2285 -3.0088
H 1.4463 -1.5775 -3.4624
H 2.8705 -0.5232 -3.5121
H 0.8533 0.0798 2.8168
H 0.3809 2.4180 3.5162
H -0.4499 2.7376 1.9024

Rotational constants (GHz): 1.134, 0.529, 0.392

C=C/C=C(/C(=O)C(=O)OC)N(C)C, C9H13NO3:

26
C9H13NO3
C 2.5032 -1.4362 -2.2942
C 1.3200 -1.4698 -1.6655
C 0.9512 -0.4830 -0.6748
C -0.2294 -0.4729 -0.0161
C -0.5256 0.6010 0.9566
O -1.5845 0.6967 1.5432
C 0.5633 1.6263 1.2797
O 1.6141 1.3460 1.7974
O 0.1678 2.8572 0.9651
C 1.0981 3.8888 1.3273
N -1.2101 -1.4701 -0.2695
C -1.5208 -2.2910 0.8966
C -2.4141 -0.9553 -0.9145
H 3.2290 -0.6627 -2.0806
H 2.7694 -2.1796 -3.0305
H 0.5943 -2.2428 -1.8756
H 1.6838 0.2822 -0.4489
H 2.0545 3.7210 0.8393
H 0.6482 4.8143 0.9897
H 1.2409 3.8976 2.4041
H -2.0884 -1.7529 1.6613
H -0.5940 -2.6576 1.3342
H -2.1039 -3.1495 0.5647
H -2.1315 -0.3750 -1.7912
H -3.0143 -1.8021 -1.2454
H -3.0211 -0.3307 -0.2525

Rotational constants (GHz): 0.974, 0.571, 0.414